# Conformers (calculated, gas phase, atoms numbered as in the SMILES, hydrogens last, ±0.004 eV)

## N#Cc1ccc([C@H]2O[C@@H]2CO)cc1

| conformer | shape | relative energy (eV) |
| --- | --- | --- |
| 1 | C5-C6-C7-O8 166°; O8-C9-C10-O11 -41°; C9-C10-O11-H20 53° | 0.000 |
| 2 | C5-C6-C7-O8 164°; O8-C9-C10-O11 74°; C9-C10-O11-H20 -60° | 0.047 |
| 3 | C5-C6-C7-O8 166°; O8-C9-C10-O11 -160°; C9-C10-O11-H20 -168° | 0.111 |
| 4 | C5-C6-C7-O8 169°; O8-C9-C10-O11 -158°; C9-C10-O11-H20 -74° | 0.122 |
| 5 | C5-C6-C7-O8 163°; O8-C9-C10-O11 87°; C9-C10-O11-H20 -178° | 0.127 |

## CS(=O)(=O)[C@H](Br)c1ccccc1

| conformer | shape | relative energy (eV) |
| --- | --- | --- |
| 1 | C1-S2-C5-Br6 -57°; S2-C5-C7-C8 -106° | 0.000 |
| 2 | C1-S2-C5-Br6 67°; S2-C5-C7-C8 -83° | 0.009 |

## NC(=O)C[C@H]1CC[C@H](CCO)NC1

| conformer | shape | relative energy (eV) |
| --- | --- | --- |
| 1 | H14-N1-C2-O3 7°; N1-C2-C4-C5 -74°; C2-C4-C5-C6 177°; C7-C8-C9-C10 174°; C8-C9-C10-O11 -175°; C4 on C5 equatorial; C9 on C8 equatorial | 0.000 |
| 2 | H14-N1-C2-O3 174°; N1-C2-C4-C5 -143°; C2-C4-C5-C6 66°; C7-C8-C9-C10 -62°; C8-C9-C10-O11 180°; C4 on C5 equatorial; C9 on C8 equatorial | 0.022 |
| 3 | H14-N1-C2-O3 -6°; N1-C2-C4-C5 -108°; C2-C4-C5-C6 -67°; C7-C8-C9-C10 173°; C8-C9-C10-O11 178°; C4 on C5 equatorial; C9 on C8 equatorial | 0.026 |
| 4 | H14-N1-C2-O3 170°; N1-C2-C4-C5 -70°; C2-C4-C5-C6 179°; C7-C8-C9-C10 65°; C8-C9-C10-O11 -77°; C4 on C5 equatorial; C9 on C8 equatorial | 0.050 |
| 5 | H14-N1-C2-O3 4°; N1-C2-C4-C5 179°; C2-C4-C5-C6 -62°; C7-C8-C9-C10 61°; C8-C9-C10-O11 63°; C4 on C5 equatorial; C9 on C8 equatorial | 0.069 |

## CC(C)(C)Oc1nsc(OC(F)(F)F)c1OC(=O)c1ncno1

| conformer | shape | relative energy (eV) |
| --- | --- | --- |
| 1 | C1-C2-O5-C6 174°; C2-O5-C6-N7 15°; S8-C9-O10-C11 -97°; C9-O10-C11-F12 -59°; C9-C15-O16-C17 -116° | 0.000 |
| 2 | C1-C2-O5-C6 -69°; C2-O5-C6-N7 14°; S8-C9-O10-C11 53°; C9-O10-C11-F12 177°; C9-C15-O16-C17 -116° | 0.010 |
| 3 | C1-C2-O5-C6 -56°; C2-O5-C6-N7 -14°; S8-C9-O10-C11 -84°; C9-O10-C11-F12 65°; C9-C15-O16-C17 116° | 0.027 |
| 4 | C1-C2-O5-C6 70°; C2-O5-C6-N7 -20°; S8-C9-O10-C11 50°; C9-O10-C11-F12 177°; C9-C15-O16-C17 116° | 0.029 |

## C=C(O)CO/C=C/Oc1ccccc1

| conformer | shape | relative energy (eV) |
| --- | --- | --- |
| 1 | C1-C2-O3-H17 -169°; C1-C2-C4-O5 145°; C2-C4-O5-C6 -72°; C4-O5-C6-C7 -1°; C6-C7-O8-C9 -134° | 0.000 |
| 2 | C1-C2-O3-H17 169°; C1-C2-C4-O5 -144°; C2-C4-O5-C6 72°; C4-O5-C6-C7 3°; C6-C7-O8-C9 136° | 0.001 |
| 3 | C1-C2-O3-H17 162°; C1-C2-C4-O5 -140°; C2-C4-O5-C6 -175°; C4-O5-C6-C7 -1°; C6-C7-O8-C9 134° | 0.041 |
| 4 | C1-C2-O3-H17 162°; C1-C2-C4-O5 -140°; C2-C4-O5-C6 -175°; C4-O5-C6-C7 -2°; C6-C7-O8-C9 -3° | 0.131 |
| 5 | C1-C2-O3-H17 -171°; C1-C2-C4-O5 147°; C2-C4-O5-C6 -73°; C4-O5-C6-C7 2°; C6-C7-O8-C9 -38° | 0.141 |

## CC(=O)c1cc(CO)n[nH]1

| conformer | shape | relative energy (eV) |
| --- | --- | --- |
| 1 | C1-C2-C4-C5 0°; C5-C6-C7-O8 69°; C6-C7-O8-H17 60° | 0.000 |
| 2 | C1-C2-C4-C5 0°; C5-C6-C7-O8 161°; C6-C7-O8-H17 24°; hydrogen bond O8-H···N9 2.15 Å | 0.007 |
| 3 | C1-C2-C4-C5 0°; C5-C6-C7-O8 2°; C6-C7-O8-H17 -177° | 0.042 |
| 4 | C1-C2-C4-C5 -180°; C5-C6-C7-O8 172°; C6-C7-O8-H17 12°; hydrogen bond O8-H···N9 2.09 Å | 0.150 |
| 5 | C1-C2-C4-C5 180°; C5-C6-C7-O8 1°; C6-C7-O8-H17 180° | 0.206 |

18
CC(=O)c1cc(CO)n[nH]1 conformer 1, 0.000 eV
C 2.7054 1.1079 0.7747
C 1.6584 0.3363 1.5241
O 1.8068 -0.0380 2.6723
C 0.4061 0.0276 0.8164
C -0.0728 0.3011 -0.4504
C -1.3535 -0.2838 -0.4835
C -2.3272 -0.3408 -1.6121
O -1.8821 -1.1791 -2.6707
N -1.6396 -0.8787 0.6788
N -0.5663 -0.6749 1.4422
H 2.9986 0.5613 -0.1214
H 3.5675 1.2595 1.4155
H 2.3034 2.0693 0.4562
H 0.4253 0.8365 -1.2389
H -2.4519 0.6440 -2.0565
H -3.2918 -0.6688 -1.2216
H -1.7619 -2.0604 -2.3109
H -0.5242 -1.0190 2.3858

18
CC(=O)c1cc(CO)n[nH]1 conformer 2, 0.007 eV
C -1.1185 -0.9534 -2.7112
C -0.1663 -1.5131 -1.6947
O 0.3735 -2.5959 -1.8190
C 0.1124 -0.6957 -0.5026
C -0.3251 0.5423 -0.0669
C 0.3199 0.7326 1.1688
C 0.2740 1.8986 2.1063
O 0.7039 1.5545 3.4039
N 1.0954 -0.3089 1.4689
N 0.9546 -1.1556 0.4476
H -2.0828 -0.7496 -2.2467
H -1.2398 -1.6661 -3.5201
H -0.7343 -0.0110 -3.1006
H -1.0113 1.2035 -0.5654
H -0.7469 2.2736 2.1772
H 0.8941 2.7060 1.7034
H 1.2677 0.7796 3.3183
H 1.4298 -2.0413 0.4329

18
CC(=O)c1cc(CO)n[nH]1 conformer 3, 0.042 eV
C 0.2022 0.2049 -2.9886
C -0.9263 0.5404 -2.0559
O -1.9947 0.9772 -2.4428
C -0.7021 0.3210 -0.6206
C 0.3696 -0.1525 0.1176
C -0.0744 -0.1053 1.4482
C 0.6691 -0.5036 2.6795
O 1.9654 -0.9161 2.2766
N -1.3222 0.3602 1.5328
N -1.6762 0.6083 0.2707
H 1.0856 0.7884 -2.7305
H 0.4650 -0.8482 -2.8903
H -0.0992 0.4184 -4.0089
H 1.3287 -0.4822 -0.2368
H 0.7201 0.3449 3.3658
H 0.1362 -1.3145 3.1816
H 2.4391 -1.2144 3.0532
H -2.5858 0.9731 0.0485

18
CC(=O)c1cc(CO)n[nH]1 conformer 4, 0.150 eV
C 1.6106 -1.8127 -2.0572
C 0.5635 -1.9283 -0.9791
O 0.0726 -2.9911 -0.6638
C 0.1439 -0.6877 -0.3011
C -0.7758 -0.4958 0.7104
C -0.7522 0.8866 0.9621
C -1.5486 1.6961 1.9375
O -1.0981 3.0292 2.0173
N 0.1165 1.5064 0.1647
N 0.6475 0.5397 -0.5915
H 1.2590 -1.1647 -2.8612
H 1.8201 -2.8001 -2.4545
H 2.5274 -1.3826 -1.6520
H -1.3622 -1.2613 1.1850
H -1.4795 1.2432 2.9278
H -2.6014 1.6766 1.6411
H -0.4889 3.1672 1.2854
H 1.3458 0.7791 -1.2707